Calculated conformers of C=CC[C@@H](C=C)C[C@H](C=C)C=O (isolated molecules, atoms numbered as in the SMILES, hydrogens last, from a machine-learned potential, ±0.004 eV)

conformer: shape | relative energy (eV)
1: C1-C2-C3-C4 114°; C2-C3-C4-C5 -63°; C3-C4-C5-C6 -118°; C3-C4-C7-C8 177°; C4-C7-C8-C9 -157° | 0.000
2: C1-C2-C3-C4 5°; C2-C3-C4-C5 70°; C3-C4-C5-C6 -130°; C3-C4-C7-C8 -178°; C4-C7-C8-C9 -156° | 0.018
3: C1-C2-C3-C4 6°; C2-C3-C4-C5 69°; C3-C4-C5-C6 -133°; C3-C4-C7-C8 174°; C4-C7-C8-C9 -72° | 0.031
4: C1-C2-C3-C4 130°; C2-C3-C4-C5 173°; C3-C4-C5-C6 8°; C3-C4-C7-C8 -62°; C4-C7-C8-C9 -153° | 0.035
5: C1-C2-C3-C4 114°; C2-C3-C4-C5 -71°; C3-C4-C5-C6 126°; C3-C4-C7-C8 53°; C4-C7-C8-C9 -177° | 0.037